Geometry, calculated (gas phase, Å, at the energy minimum):

38
C14H18N2O2S2
C 0.256 3.078 -2.252
H 1.069 0.653 -3.034
H 1.636 -0.461 -1.803
N 0.950 -4.074 2.531
O -1.815 -1.186 2.570
H 1.042 -1.017 3.307
C 1.288 3.674 -1.278
H 0.336 -0.976 -0.209
C 0.804 1.644 0.123
H -1.310 0.979 1.360
C 0.544 -1.649 2.565
H -0.912 -0.600 -3.430
H -0.328 3.914 -2.645
H -1.422 2.449 -1.000
C -0.713 -0.906 2.156
H -2.293 -0.291 -1.512
H 1.983 4.302 -1.834
C -1.415 -0.900 -1.304
C -0.413 -0.906 -2.512
H 1.233 -1.708 1.725
C 0.762 0.079 -2.164
H 0.137 2.474 0.385
H -1.302 1.621 -2.546
C -0.500 -0.267 -0.281
H -1.746 -1.903 -1.043
N 0.650 -5.220 3.033
S 2.321 2.474 -0.355
C -0.718 2.005 -1.708
H -0.029 -1.911 -2.678
C -0.550 0.217 1.163
O 0.778 0.787 1.257
C -0.586 -3.393 4.085
S -0.497 -5.065 4.250
H 0.798 2.657 -3.098
C 0.283 -3.019 3.092
C 0.126 0.910 -1.041
H -1.242 -2.764 4.658
H 0.796 4.301 -0.533
SMILES: O=C(Cc1csnn1)[C@H]1O[C@H]2SCCC[C@@]23CCC[C@H]13

28
C12H14O2
H -4.184 1.515 3.903
H 0.393 -1.457 1.830
C -3.395 1.027 3.349
C 3.658 -1.034 -4.056
C 0.660 -0.058 -1.028
H -2.598 0.008 5.062
H -0.797 -1.103 3.793
H -2.140 0.796 0.207
O 2.626 0.292 -2.417
C -1.349 -0.237 1.912
C 2.386 -0.464 -3.502
C -0.260 -0.933 1.129
C -3.262 1.244 1.981
H 3.423 -1.852 -4.727
C -2.245 0.619 1.270
O 1.287 -0.636 -3.966
C 1.460 0.914 -1.830
C -2.505 0.181 3.999
H 4.308 -1.367 -3.252
H 1.860 1.702 -1.198
H -3.949 1.904 1.469
C -1.488 -0.445 3.283
H -0.701 -1.689 0.476
C 0.553 0.013 0.299
H 0.152 -0.841 -1.579
H 1.064 0.809 0.832
H 0.864 1.346 -2.632
H 4.180 -0.254 -4.608
SMILES: CC(=O)OC/C=C/Cc1ccccc1

28
C12H14O2
C -2.602 -3.272 0.410
C 2.182 2.118 -0.818
C -0.872 1.540 0.365
H -2.938 1.279 0.309
O -2.746 -1.192 1.482
C -1.880 -2.087 0.978
C -2.161 0.048 1.940
C 0.515 1.285 0.883
H 0.845 2.154 1.459
H 2.059 3.115 -0.412
C 3.215 0.633 -2.409
O -0.684 -1.937 0.979
H 3.889 0.469 -3.237
H 1.107 -1.052 -0.349
H -3.422 -3.567 1.058
H -1.904 -4.089 0.270
C 1.480 1.055 -0.254
H -0.930 2.236 -0.466
C 3.044 1.912 -1.891
C 2.518 -0.434 -1.851
H 0.523 0.423 1.547
C 1.653 -0.225 -0.782
C -2.014 1.004 0.803
H -1.216 -0.164 2.432
H 2.649 -1.431 -2.246
H 3.586 2.746 -2.315
H -3.022 -2.988 -0.554
H -2.874 0.422 2.670
SMILES: CC(=O)OC/C=C\Cc1ccccc1

44
C16H23FN2OS
O -0.864 -2.565 -1.436
C -0.054 2.320 0.092
H -1.807 -1.229 0.932
C 1.672 1.565 -2.121
H -1.754 -0.328 -1.256
H 1.137 3.521 -2.118
H 0.289 -0.092 -2.354
S 0.944 -0.172 0.561
C -0.407 2.500 1.567
H -1.052 0.158 2.613
C 0.309 0.914 -1.929
H 1.872 -1.283 -1.371
H -1.996 2.502 2.984
H 0.336 1.985 2.186
C 0.276 -2.582 -0.700
H 3.147 -2.853 -0.189
H -0.293 3.565 1.787
H -3.270 -0.315 0.659
C -1.954 0.543 2.133
C -1.451 -3.758 -1.101
H 2.077 2.423 0.408
C 1.537 -3.790 0.853
H 1.923 1.603 -3.181
H 1.318 -3.814 1.919
C 1.371 -1.616 -0.463
H 2.444 0.971 -1.625
N 1.743 2.915 -1.576
F 2.313 -4.913 0.591
C 2.307 -2.516 0.414
H -2.779 0.319 2.810
N -0.805 -4.486 -0.253
H -0.439 1.491 -2.485
C -1.803 2.057 2.007
H -2.389 -3.973 -1.582
C 0.327 -3.724 -0.001
C -0.162 0.879 -0.469
H -2.558 2.468 1.330
C -2.194 -0.214 0.821
H 1.309 3.981 0.151
H -0.789 2.890 -0.493
C -1.625 0.402 -0.455
H -2.229 1.269 -0.741
C 1.320 2.943 -0.183
H 2.700 -1.962 1.263
SMILES: F[C@H]1C[C@H](S[C@@]23CCCCC[C@H]2CNCC3)c2ocnc21

44
C16H23FN2OS
C 2.843 1.274 -0.188
O -2.358 -0.620 2.164
C 2.073 1.398 2.263
H 3.200 -0.024 -2.577
H 1.902 2.478 2.225
F -4.882 -2.710 -0.556
N 1.749 1.397 -3.016
C -3.691 -3.115 0.051
H -3.327 -0.741 4.002
H -2.238 -0.527 -0.899
C 1.953 0.199 -0.825
H -1.024 1.022 0.843
H 2.415 2.272 -0.313
H -1.227 1.423 -1.422
H 0.003 2.545 -3.181
H -0.537 0.216 -2.503
C -2.489 -2.719 -0.832
H 2.416 1.175 3.276
H -2.783 -2.651 -1.877
H 2.522 2.047 -3.027
H -3.774 -4.190 0.198
H 4.068 1.623 1.536
C 2.153 0.163 -2.342
H 0.254 2.160 0.525
C 0.576 2.032 -2.408
C 0.421 0.315 -0.547
H 3.780 1.276 -0.752
H 3.456 -0.013 1.414
C -0.291 0.969 -1.752
S -0.086 -1.444 -0.396
C -2.497 -1.381 1.051
C 3.181 1.038 1.283
H 0.888 -0.397 2.028
C -1.894 -1.373 -0.304
H 2.298 -0.761 -0.425
H 0.849 2.785 -1.659
H 0.075 0.913 2.846
C -3.268 -1.184 3.024
H -1.723 -3.490 -0.744
C 0.058 1.100 0.718
C -3.434 -2.313 1.272
H 1.581 -0.673 -2.752
C 0.748 0.687 2.017
N -3.938 -2.184 2.560
SMILES: F[C@H]1C[C@H](S[C@@]23CCCCC[C@@H]2CNCC3)c2ocnc21

26
C12H10BrNO2
H 3.484 1.498 -1.626
O 4.076 0.412 0.580
C 2.996 0.908 0.355
N -3.908 -0.001 -0.742
C 0.184 -2.464 -0.119
H 2.144 0.184 2.188
H 0.756 -3.377 -0.202
C -1.847 -1.216 -0.418
H 1.814 0.913 -1.419
Br -4.354 2.644 -0.134
C -3.196 -1.104 -0.826
H 1.850 -1.391 0.729
C 1.971 0.995 1.480
H -3.697 -1.973 -1.239
C 0.817 -1.317 0.422
C -1.237 -0.061 0.116
C 2.618 1.500 -0.972
C -3.297 1.079 -0.233
H -1.572 2.027 0.608
H -1.600 -3.299 -0.947
O 0.630 1.025 1.032
C -1.998 1.123 0.207
H 2.237 2.512 -0.840
C 0.123 -0.137 0.539
C -1.118 -2.425 -0.532
H 2.125 1.944 1.993
SMILES: CC(=O)COc1cccc2cnc(Br)cc12